**Reaction enthalpies from bond strengths, computed (isolated molecules, 298.15 K, bond dissociation enthalpies in kJ/mol, ±3 kJ/mol)**

CC(=O)CCOC=Cc1ccc(C(F)(F)F)cc1 + ClCl → CC(=O)C(Cl)COC=Cc1ccc(C(F)(F)F)cc1 + Cl; broken C-H in CC(=O)CCOC=Cc1ccc(C(F)(F)F)cc1 391, Cl-Cl in ClCl 242; formed C-Cl in CC(=O)C(Cl)COC=Cc1ccc(C(F)(F)F)cc1 311, H-Cl in Cl 431; ΔH 633 - 742 = -109 kJ/mol